Calculated bonds broken and formed (gas phase, 298.15 K, bond dissociation enthalpies in kJ/mol, machine-learned potential, ±2 kJ/mol)

CCN1CCOCC1 + hydrogen peroxide, OO -> methanol, CO + OCN1CCOCC1: ΔH -211 kJ/mol
  broken: C-C in CCN1CCOCC1 343, O-O in hydrogen peroxide, OO 210
  formed: C-O in methanol, CO 384, C-O in OCN1CCOCC1 380